Conformers of OCc1csc(Cc2ccccc2)n1 (computed, isolated molecules, atoms numbered as in the SMILES, hydrogens last, from a machine-learned potential, ±0.4 kJ/mol):

conformer: shape | ΔE (kJ/mol)
1: H15-O1-C2-C3 46°; O1-C2-C3-C4 128°; S5-C6-C7-C8 75°; C6-C7-C8-C9 59° | 0.00
2: H15-O1-C2-C3 -47°; O1-C2-C3-C4 -128°; S5-C6-C7-C8 -75°; C6-C7-C8-C9 113° | 0.06
3: H15-O1-C2-C3 -47°; O1-C2-C3-C4 -131°; S5-C6-C7-C8 76°; C6-C7-C8-C9 -123° | 0.08
4: H15-O1-C2-C3 -47°; O1-C2-C3-C4 -126°; S5-C6-C7-C8 86°; C6-C7-C8-C9 79° | 0.92